Electron affinities of radicals (calculated, gas phase, 298.15 K, machine-learned potential, ±2 kJ/mol):

radical	anion	electron affinity (kJ/mol)
[NH]N1CCC(N)CC1=O	[NH-]N1CCC(N)CC1=O	87.9
[NH]Cc1ccon1	[NH-]Cc1ccon1	114.7
[NH]C1CCN(N)C(=O)C1	[NH-]C1CCN(N)C(=O)C1	132.9
O=C(O)[C]1C2C(CF)C12	O=C(O)[C-]1C2C(CF)C12	146.5
NC1[CH]C(=O)N(N)CC1	NC1[CH-]C(=O)N(N)CC1	170.6
CSC(C)(C)[CH]C(N)=O	CSC(C)(C)[CH-]C(N)=O	177.5
CSCC#C[CH]C=O	CSCC#C[CH-]C=O	219.4
CSC(C)(C)CC([NH])=O	CSC(C)(C)CC([NH-])=O	276.7
[CH2]S(=O)(=O)CC(=S)Br	[CH2-]S(=O)(=O)CC(=S)Br	279.6
[C]#CC1CCNCS1	[C-]#CC1CCNCS1	309.1
CS(=O)(=O)[CH]C(=S)Br	CS(=O)(=O)[CH-]C(=S)Br	353.4
[O]C(=O)C1C2C(CF)C12	O=C([O-])C1C2C(CF)C12	355.3
[O]C(=O)c1csc(F)n1	O=C([O-])c1csc(F)n1	370.9